# Calculated vibrations (isolated molecules, harmonic)

## COc1ccc(C#CCc2ccncc2)cc1, C15H13NO

Harmonic vibrations (cm^-1): 4, 17, 27, 59, 90, 112, 190, 192, 232, 255, 274, 302, 327, 386, 419, 433, 458, 481, 492, 532, 540, 598, 654, 671, 686, 730, 736, 803, 813, 823, 824, 848, 889, 950, 954, 979, 986, 1000, 1005, 1010, 1033, 1081, 1092, 1107, 1126, 1183, 1193, 1208, 1213, 1241, 1243, 1263, 1284, 1286, 1323, 1333, 1336, 1379, 1445, 1446, 1469, 1480, 1507, 1517, 1531, 1553, 1612, 1616, 1648, 1660, 2301, 3024, 3034, 3068, 3094, 3160, 3170, 3172, 3187, 3193, 3198, 3203, 3210, 3224
Zero-point energy: 631 kJ/mol
Entropy at 298.15 K (vibrations below 60 cm^-1 counted as 60): 516.2 J/(mol K)
Rotational constants (GHz): 1.765, 0.143, 0.135

## COc1ccc(CC#CCC(=O)O)cc1, C12H12O3

Harmonic vibrations (cm^-1): 19, 30, 35, 50, 83, 110, 142, 187, 218, 255, 299, 322, 332, 356, 377, 424, 439, 515, 518, 520, 570, 640, 650, 653, 713, 754, 827, 830, 834, 846, 884, 934, 960, 976, 993, 1031, 1083, 1130, 1156, 1171, 1183, 1202, 1206, 1214, 1235, 1242, 1284, 1310, 1318, 1342, 1364, 1412, 1454, 1457, 1478, 1480, 1506, 1518, 1555, 1632, 1666, 1829, 2332, 3021, 3033, 3057, 3066, 3088, 3095, 3156, 3168, 3187, 3205, 3220, 3776
Zero-point energy: 563 kJ/mol
Entropy at 298.15 K (vibrations below 60 cm^-1 counted as 60): 512.3 J/(mol K)
Rotational constants (GHz): 1.050, 0.262, 0.211